Effects of one substituent (computed, gas phase, 298.15 K, from a machine-learned potential, ±2 kJ/mol)

Bond dissociation enthalpy

| substituent | molecule | product | bond dissociation enthalpy (kJ/mol) |
| --- | --- | --- | --- |
| cyclopropyl | [N-]=[N+]=Nc1ccc(C2CC2)o1 | [N-]=[N+]=Nc1[c]cc(C2CC2)o1 + [H] | 508 |
| tert-butyl | CC(C)(C)c1ccc(N=[N+]=[N-])o1 | CC(C)(C)c1c[c]c(N=[N+]=[N-])o1 + [H] | 508 |
| ethyl | CCc1ccc(N=[N+]=[N-])o1 | CCc1c[c]c(N=[N+]=[N-])o1 + [H] | 508 |
| acetyl | CC(=O)c1ccc(N=[N+]=[N-])o1 | CC(=O)c1c[c]c(N=[N+]=[N-])o1 + [H] | 509 |
| H | [N-]=[N+]=Nc1ccco1 | [N-]=[N+]=Nc1[c]cco1 + [H] | 509 |
| nitro | [N-]=[N+]=Nc1ccc([N+](=O)[O-])o1 | [N-]=[N+]=Nc1[c]cc([N+](=O)[O-])o1 + [H] | 511 |
| trifluoromethyl | [N-]=[N+]=Nc1ccc(C(F)(F)F)o1 | [N-]=[N+]=Nc1[c]cc(C(F)(F)F)o1 + [H] | 511 |

Condensation of the acid with methylamine with CN

| substituent | molecule | product | reaction enthalpy (kJ/mol) |
| --- | --- | --- | --- |
| ethynyl | C#CC(CC1CC1)C(=O)O | C#CC(CC1CC1)C(=O)NC + O | -41 |
| 4-nitrophenyl | O=C(O)C(CC1CC1)c1ccc([N+](=O)[O-])cc1 | CNC(=O)C(CC1CC1)c1ccc([N+](=O)[O-])cc1 + O | -33 |
| 4-methylphenyl | Cc1ccc(C(CC2CC2)C(=O)O)cc1 | CNC(=O)C(CC1CC1)c1ccc(C)cc1 + O | -31 |
| methyl | CC(CC1CC1)C(=O)O | CNC(=O)C(C)CC1CC1 + O | -30 |
| hydroxymethyl | O=C(O)C(CO)CC1CC1 | CNC(=O)C(CO)CC1CC1 + O | -28 |
| H | O=C(O)CCC1CC1 | CNC(=O)CCC1CC1 + O | -27 |

Proton affinity

| substituent | molecule | product | proton affinity (kJ/mol) |
| --- | --- | --- | --- |
| trifluoromethyl | C=Cc1cc(C(F)(F)F)n[nH]1 | C=Cc1cc(C(F)(F)F)[nH+][nH]1 | 866 |
| fluoro | C=Cc1cc(F)n[nH]1 | C=Cc1cc(F)[nH+][nH]1 | 876 |
| methylsulfonyl | C=Cc1cc(S(C)(=O)=O)n[nH]1 | C=Cc1cc(S(C)(=O)=O)[nH+][nH]1 | 878 |
| trifluoromethoxy | C=Cc1cc(OC(F)(F)F)n[nH]1 | C=Cc1cc(OC(F)(F)F)[nH+][nH]1 | 882 |
| methylsulfinyl | C=Cc1cc(S(C)=O)n[nH]1 | C=Cc1cc(S(C)=O)[nH+][nH]1 | 904 |
| mercapto | C=Cc1cc(S)n[nH]1 | C=Cc1cc(S)[nH+][nH]1 | 906 |
| H | C=Cc1ccn[nH]1 | C=Cc1cc[nH+][nH]1 | 910 |
| methoxycarbonyl | C=Cc1cc(C(=O)OC)n[nH]1 | C=Cc1cc(C(=O)OC)[nH+][nH]1 | 910 |
| acetoxy | C=Cc1cc(OC(C)=O)n[nH]1 | C=Cc1cc(OC(C)=O)[nH+][nH]1 | 929 |
| cyclopropyl | C=Cc1cc(C2CC2)n[nH]1 | C=Cc1cc(C2CC2)[nH+][nH]1 | 934 |
| amino | C=Cc1cc(N)n[nH]1 | C=Cc1cc(N)[nH+][nH]1 | 936 |
| tert-butyl | C=Cc1cc(C(C)(C)C)n[nH]1 | C=Cc1cc(C(C)(C)C)[nH+][nH]1 | 940 |